Bond dissociation enthalpy by substituent (computed, gas phase, 298.15 K, ±0.5 kcal/mol):

substituent: molecule | product | bond dissociation enthalpy (kcal/mol)
H: Oc1ncccn1 | Oc1n[c]ccn1 + [H] | 107.0
vinyl: C=Cc1ccnc(O)n1 | C=Cc1c[c]nc(O)n1 + [H] | 107.5
phenyl: Oc1nccc(-c2ccccc2)n1 | Oc1n[c]cc(-c2ccccc2)n1 + [H] | 107.6
4-pyridyl: Oc1nccc(-c2ccncc2)n1 | Oc1n[c]cc(-c2ccncc2)n1 + [H] | 107.8
cyano: N#Cc1ccnc(O)n1 | N#Cc1c[c]nc(O)n1 + [H] | 107.8
amino: Nc1ccnc(O)n1 | Nc1c[c]nc(O)n1 + [H] | 108.1
carbamoyl: NC(=O)c1ccnc(O)n1 | NC(=O)c1c[c]nc(O)n1 + [H] | 108.2
hydroxy: Oc1ccnc(O)n1 | Oc1c[c]nc(O)n1 + [H] | 108.8

trimethylsilyl: C[Si](C)(C)CC(Cl)C(=O)O | C[Si](C)(C)C[C](Cl)C(=O)O + [H] | 85.3
dihydroxyboryl: O=C(O)C(Cl)CB(O)O | O=C(O)[C](Cl)CB(O)O + [H] | 85.8
H: CC(Cl)C(=O)O | C[C](Cl)C(=O)O + [H] | 88.5
trifluoromethyl: O=C(O)C(Cl)CC(F)(F)F | O=C(O)[C](Cl)CC(F)(F)F + [H] | 88.9
carbamoyl: NC(=O)CC(Cl)C(=O)O | NC(=O)C[C](Cl)C(=O)O + [H] | 89.0
cyanomethyl: N#CCCC(Cl)C(=O)O | N#CCC[C](Cl)C(=O)O + [H] | 89.9
formyl: O=CCC(Cl)C(=O)O | O=CC[C](Cl)C(=O)O + [H] | 90.7
dimethylamino: CN(C)CC(Cl)C(=O)O | CN(C)C[C](Cl)C(=O)O + [H] | 90.9

carbamoyl: N#Cc1ccc(C(N)=O)cc1 | N#Cc1c[c]c(C(N)=O)cc1 + [H] | 111.5
isopropenyl: C=C(C)c1ccc(C#N)cc1 | C=C(C)c1[c]cc(C#N)cc1 + [H] | 112.5
ethyl: CCc1ccc(C#N)cc1 | CCc1[c]cc(C#N)cc1 + [H] | 113.2
fluoromethyl: N#Cc1ccc(CF)cc1 | N#Cc1c[c]c(CF)cc1 + [H] | 113.3
mercapto: N#Cc1ccc(S)cc1 | N#Cc1c[c]c(S)cc1 + [H] | 113.5
2-hydroxyethyl: N#Cc1ccc(CCO)cc1 | N#Cc1c[c]c(CCO)cc1 + [H] | 113.5
benzyl: N#Cc1ccc(Cc2ccccc2)cc1 | N#Cc1c[c]c(Cc2ccccc2)cc1 + [H] | 113.7
acetamido: CC(=O)Nc1ccc(C#N)cc1 | CC(=O)Nc1[c]cc(C#N)cc1 + [H] | 113.7
cyanomethyl: N#CCc1ccc(C#N)cc1 | N#CCc1[c]cc(C#N)cc1 + [H] | 113.8
chloro: N#Cc1ccc(Cl)cc1 | N#Cc1c[c]c(Cl)cc1 + [H] | 115.2
carboxy: N#Cc1ccc(C(=O)O)cc1 | N#Cc1c[c]c(C(=O)O)cc1 + [H] | 115.7
nitro: N#Cc1ccc([N+](=O)[O-])cc1 | N#Cc1c[c]c([N+](=O)[O-])cc1 + [H] | 116.3